Computed electron affinities of radicals (isolated molecules, 298.15 K, from a machine-learned potential, ±0.5 kcal/mol):

radical,anion,electron affinity (kcal/mol)
COB([O])NNc1c(Cl)ccc(C)c1N(C)C(=O)OCN,COB([O-])NNc1c(Cl)ccc(C)c1N(C)C(=O)OCN,67.4
COB(O)[N]Nc1c(Cl)ccc(C)c1N(C)C(=O)OCN,COB(O)[N-]Nc1c(Cl)ccc(C)c1N(C)C(=O)OCN,45.8
COB(O)N[N]c1c(Cl)ccc(C)c1N(C)C(=O)OCN,COB(O)N[N-]c1c(Cl)ccc(C)c1N(C)C(=O)OCN,43.4
COB(O)C1=C(NN)[N]N=N1,COB(O)c1nn[n-]c1NN,67.1
COB(O)c1nn[nH]c1[N]N,COB(O)c1nn[nH]c1[N-]N,40.1
COB(O)c1nn[nH]c1N[NH],COB(O)c1nn[nH]c1N[NH-],30.1
COB([O])c1nnc(O)o1,COB([O-])c1nnc(O)o1,87.1